## Bonds broken and formed (calculated, gas phase, 298.15 K, bond dissociation enthalpies in kJ/mol, ±2 kJ/mol)

C=C(O)Cc1cccs1 + OO -> O + OC=C(O)Cc1cccs1; broken H-C in C=C(O)Cc1cccs1 475.3, O-O in OO 209.5; formed H-O in O 496.4, C-O in OC=C(O)Cc1cccs1 461.0; ΔH 684.8 - 957.4 = -272.6 kJ/mol

COC(=O)CN=CCF + F -> FCC=NCF + COC=O; broken C-C in COC(=O)CN=CCF 331.9, F-H in F 570.3; formed C-F in FCC=NCF 436.1, C-H in COC=O 415.9; ΔH 902.2 - 852.0 = 50.2 kJ/mol

CN=CCCCl + S -> SCCl + CC=NC; broken C-C in CN=CCCCl 320.0, S-H in S 380.5; formed C-S in SCCl 297.5, C-H in CC=NC 380.5; ΔH 700.5 - 678.0 = 22.5 kJ/mol